# Computed enthalpies of isomers (isolated molecules, 298.15 K, machine-learned potential, ±0.6 kcal/mol)

## C14H15NO2S

| isomer | relative enthalpy (kcal/mol) |
| --- | --- |
| CS(=O)(=O)c1cc(-c2ccccc2)ccc1CN | 0.0 |
| CS(=O)(=O)[C@H]1CCC=C[C@@H]1c1ccc(C#N)cc1 | 9.8 |

## C6H4F3NO

| isomer | relative enthalpy (kcal/mol) |
| --- | --- |
| Oc1ncccc1C(F)(F)F | 0.0 |
| O=Cc1ccc(C(F)(F)F)[nH]1 | 10.1 |
| C#C[C@H]1C(=O)N[C@@H]1C(F)(F)F | 51.7 |

## C11H13NO2

| isomer | relative enthalpy (kcal/mol) |
| --- | --- |
| O=C(O)[C@H]1CC[C@@H](c2ccncc2)C1 | 0.0 |
| CC(=O)N/C=C\[C@H]1C[C@@H]1c1ccco1 | 45.0 |
| (4-nitrophenyl)cyclopentane (O=[N+]([O-])c1ccc(C2CCCC2)cc1) | 71.5 |